Geometry and vibrations (computed, isolated molecules, Å, at the energy minimum)

**C#C[C@@H]1C[C@H](C(F)(F)OCC(N)=O)C[C@H]1C, C11H15F2NO2**

31
C#C[C@@H]1C[C@H](C(F)(F)OCC(N)=O)C[C@H]1C C11H15F2NO2
H 0.28 2.04 1.06
H 2.94 -2.20 -1.68
C -1.59 -0.75 1.09
H -2.46 -0.44 1.68
C -1.74 -0.23 -0.35
H -1.18 -4.45 1.29
H 0.52 -0.39 1.14
F -0.84 1.31 -2.63
O 0.85 0.72 -1.29
H -2.77 -0.31 -0.71
H -0.07 -1.09 3.45
C -1.45 -2.20 1.18
H -1.12 -0.83 -1.01
C -0.25 1.51 -1.41
N 2.38 -1.37 -1.64
C -0.62 1.43 1.09
H 2.48 1.79 -1.98
H -1.08 0.35 3.63
O 3.79 -0.24 -3.00
C -1.24 1.23 -0.31
C 2.78 -0.29 -2.33
C -0.20 -0.06 3.13
C -0.37 0.02 1.63
F 0.12 2.82 -1.41
C 1.88 0.93 -2.26
C -1.30 -3.39 1.23
H -2.06 1.93 -0.47
H 1.45 1.09 -3.24
H 1.53 -1.35 -1.10
H -1.34 1.93 1.74
H 0.67 0.51 3.46

Vibrational wavenumbers, cm⁻¹: 14, 30, 42, 68, 85, 94, 135, 152, 195, 224, 236, 245, 258, 282, 284, 317, 385, 412, 470, 490, 514, 525, 534, 545, 569, 593, 647, 648, 653, 675, 692, 804, 822, 898, 902, 935, 946, 985, 1010, 1032, 1052, 1062, 1081, 1092, 1098, 1126, 1134, 1149, 1180, 1205, 1234, 1269, 1274, 1300, 1310, 1320, 1328, 1342, 1376, 1385, 1398, 1412, 1418, 1427, 1495, 1496, 1502, 1506, 1508, 1614, 1778, 2171, 3017, 3030, 3038, 3051, 3077, 3085, 3096, 3105, 3116, 3118, 3132, 3144, 3461, 3609, 3750
Zero-point energy: 6.833 eV
Entropy at 298.15 K (vibrations below 60 cm^-1 counted as 60): 543.3 J/(mol K)
Rotational constants (GHz): 0.655, 0.369, 0.297

**CS(=O)(=O)C=C=CN, C4H7NO2S**

15
CS(=O)(=O)C=C=CN C4H7NO2S
H -1.82 1.04 -1.53
C 1.75 1.00 0.97
O -1.60 -0.28 0.91
H 2.09 -0.24 2.52
H 1.82 2.04 0.69
C -2.03 -0.02 -1.64
C 1.16 0.17 0.13
N 2.39 0.64 2.15
H -1.68 -0.41 -2.59
H 2.36 1.36 2.85
C 0.48 -0.64 -0.63
H 0.89 -1.23 -1.44
H -3.10 -0.21 -1.53
O -1.49 -2.31 -0.54
S -1.24 -0.91 -0.33

Vibrational wavenumbers, cm⁻¹: 38, 64, 172, 186, 210, 275, 296, 327, 383, 392, 509, 540, 623, 681, 737, 745, 808, 889, 972, 978, 992, 1164, 1179, 1231, 1287, 1350, 1381, 1461, 1463, 1479, 1664, 2021, 3061, 3163, 3166, 3178, 3180, 3560, 3666
Zero-point energy: 3.067 eV
Entropy at 298.15 K (vibrations below 60 cm^-1 counted as 60): 396.4 J/(mol K)
Rotational constants (GHz): 3.932, 0.925, 0.909

**CO[C@@H]1CCC[C@@H](O)C1, C7H14O2**

23
CO[C@@H]1CCC[C@@H](O)C1 C7H14O2
H -1.76 2.39 -0.14
H -1.61 0.93 -2.17
O -0.28 -0.81 1.54
H 1.22 -1.87 2.49
C -0.78 1.00 -1.46
C -0.06 -0.34 -1.40
H -0.49 1.71 1.91
H -0.07 1.74 -1.85
H 0.59 2.24 0.62
H 0.59 -2.62 1.00
C 0.32 -2.03 1.88
H 1.61 -1.24 -0.39
H -2.02 0.70 0.27
H -0.41 -2.60 2.46
C -1.27 1.41 -0.08
C 1.09 -0.28 -0.41
C -0.12 1.46 0.92
H 1.49 0.22 1.64
C 0.62 0.13 0.98
O 0.50 -0.71 -2.66
H -0.77 -1.11 -1.07
H -0.21 -0.76 -3.30
H 1.82 0.45 -0.77

Vibrational wavenumbers, cm⁻¹: 58, 128, 132, 235, 245, 274, 318, 343, 371, 395, 474, 506, 521, 689, 802, 830, 875, 896, 918, 970, 997, 1050, 1067, 1094, 1108, 1124, 1156, 1161, 1185, 1214, 1227, 1253, 1285, 1300, 1340, 1348, 1371, 1380, 1391, 1397, 1412, 1449, 1478, 1481, 1487, 1496, 1504, 1510, 1522, 2985, 2998, 3006, 3020, 3037, 3046, 3048, 3060, 3068, 3092, 3098, 3101, 3135, 3836
Zero-point energy: 5.660 eV
Entropy at 298.15 K (vibrations below 60 cm^-1 counted as 60): 392.8 J/(mol K)
Rotational constants (GHz): 2.183, 1.376, 1.006

**CO[C@@H]1CCC[C@H](O)C1, C7H14O2**

23
CO[C@@H]1CCC[C@H](O)C1 C7H14O2
H -0.04 -2.24 -0.40
H 1.02 1.58 -0.01
C -1.98 1.94 1.49
H -1.15 2.41 2.01
H 0.71 1.24 1.69
C -0.69 0.35 0.30
H -2.38 1.14 2.13
O 0.36 -2.04 -2.42
H -0.38 0.44 -1.81
C 1.69 -0.37 0.64
H 2.69 -0.03 0.89
H 2.03 -0.31 -1.50
H 1.41 -1.11 1.39
H -1.69 -0.63 -1.32
H -0.53 -2.26 -2.70
C 1.69 -1.03 -0.74
H -1.05 -0.37 1.05
H -2.76 2.68 1.32
C 0.71 0.80 0.69
C -0.68 -0.30 -1.07
O -1.62 1.43 0.23
C 0.29 -1.47 -1.12
H 2.36 -1.88 -0.77

Vibrational wavenumbers, cm⁻¹: 66, 124, 157, 201, 240, 270, 295, 336, 373, 408, 459, 475, 523, 572, 799, 860, 891, 912, 951, 960, 1016, 1054, 1080, 1105, 1112, 1136, 1152, 1180, 1187, 1218, 1231, 1266, 1285, 1295, 1307, 1347, 1354, 1380, 1396, 1400, 1411, 1447, 1480, 1489, 1494, 1498, 1503, 1513, 1520, 2951, 2975, 3000, 3023, 3034, 3036, 3041, 3062, 3087, 3088, 3091, 3099, 3137, 3838
Zero-point energy: 5.653 eV
Entropy at 298.15 K (vibrations below 60 cm^-1 counted as 60): 394.6 J/(mol K)
Rotational constants (GHz): 2.945, 1.040, 0.816

**C=CC/C=C(/CCO)C1CC1, C10H16O**

27
C=CC/C=C(/CCO)C1CC1 C10H16O
H -0.30 -2.23 1.79
C 1.80 -1.64 1.44
C -2.09 -0.13 0.48
C 0.89 -0.52 1.04
C 0.45 -1.51 2.08
H 1.94 -2.45 0.74
O 1.29 1.84 -1.77
H -2.85 -0.91 0.39
C -1.03 -0.35 -0.55
H -3.57 1.37 1.10
H -1.67 -0.23 1.48
H 2.77 0.64 -2.41
H 0.57 1.81 -1.13
H -1.36 -0.34 -1.58
H 2.69 0.79 -0.65
C 1.25 -0.58 -1.48
H 0.70 -0.70 -2.42
C 0.28 -0.51 -0.33
C -2.78 1.20 0.38
H 2.68 -1.40 2.03
H -3.04 3.10 -0.49
C 2.09 0.69 -1.56
H 1.17 0.46 1.42
C -2.49 2.17 -0.49
H 0.40 -1.18 3.11
H 1.92 -1.43 -1.37
H -1.72 2.06 -1.24

Vibrational wavenumbers, cm⁻¹: 36, 51, 72, 76, 134, 143, 175, 216, 252, 325, 343, 356, 412, 464, 525, 554, 590, 629, 728, 807, 826, 864, 882, 905, 932, 938, 943, 958, 978, 1026, 1039, 1058, 1074, 1084, 1093, 1102, 1132, 1134, 1180, 1206, 1213, 1226, 1236, 1264, 1322, 1334, 1356, 1374, 1378, 1425, 1436, 1454, 1472, 1478, 1480, 1515, 1523, 1690, 1709, 3011, 3013, 3037, 3088, 3094, 3106, 3132, 3136, 3142, 3145, 3148, 3154, 3228, 3238, 3242, 3792
Zero-point energy: 6.499 eV
Entropy at 298.15 K (vibrations below 60 cm^-1 counted as 60): 462.3 J/(mol K)
Rotational constants (GHz): 1.162, 0.888, 0.572